# Calculated geometry (isolated molecules, Å, at the energy minimum)

## COc1ccc(N(COCB(O)O)c2cncnc2)nc1, C12H15BN4O4

36
COc1ccc(N(COCB(O)O)c2cncnc2)nc1
H 0.6238 0.5994 2.4078
H 3.9054 1.2717 -1.1333
H -3.5576 -1.2673 0.8022
C -0.6407 0.0935 -0.2265
C -2.6067 -1.1820 0.2990
C -0.2195 3.6463 3.1315
H 4.4999 -1.7901 -3.1236
H -0.4488 -2.8039 -1.7149
H -4.2609 -4.6216 -0.3204
C 1.3947 1.2956 -0.7951
N 0.1041 1.2783 -0.1688
H -0.3032 4.2796 4.0041
N -0.1551 -0.9036 -0.9683
H 1.3023 0.8930 -1.8056
H 1.5457 -1.2280 -1.6147
C -2.1028 -2.2153 -0.4867
B 3.4650 -0.8101 -1.8205
O 4.6252 -1.0848 -2.4852
C -1.8719 -0.0136 0.4248
C -3.9389 -3.6248 -0.0403
H -4.6910 -2.8988 -0.3541
C -0.4285 3.4094 0.8952
C -0.0201 2.0878 0.9928
O -2.7094 -3.4099 -0.7070
H -3.8125 -3.5735 1.0427
O 2.2988 0.5390 -0.0264
H -0.6785 3.8324 -0.0704
C 0.2873 1.6192 2.2673
H 4.2588 0.0400 0.0513
C 3.5367 0.3274 -0.7138
N -0.5283 4.2042 1.9626
C -0.8733 -2.0190 -1.1022
N 0.1830 2.3917 3.3466
H 1.7293 2.3361 -0.8534
O 2.3439 -1.5052 -2.1085
H -2.2561 0.8067 1.0118

Rotational constants (GHz): 0.292, 0.258, 0.147

## NN1CC[C@@H](c2ccccc2)C1, C10H14N2

26
NN1CC[C@@H](c2ccccc2)C1
H -4.2696 0.9503 1.0456
H -1.9106 -2.4752 2.0597
H 1.2747 0.7163 1.3202
H 3.6665 -0.6196 0.9822
H 2.3434 -1.1213 -2.2107
C -2.0133 -1.5204 1.5630
H -2.3594 1.8894 -0.2032
C -0.9417 -0.9928 0.8552
C 1.9778 -0.2216 -1.7229
H -0.0310 -0.9854 -1.7754
C -1.0533 0.2423 0.2102
H 0.1716 0.4768 -2.7379
H -0.0050 -1.5336 0.7979
N 2.1818 -0.3092 -0.2838
H 3.9093 0.6728 0.0091
C 1.4256 0.8217 0.2467
N 3.5651 -0.2890 0.0319
C -2.2615 0.9301 0.2892
H -0.1402 1.8325 -0.8430
C 0.4732 -0.0218 -1.8194
H 1.9755 1.7598 0.0625
C 0.1113 0.8122 -0.5550
C -3.3396 0.4016 0.9948
H -4.0512 -1.2361 2.1862
C -3.2175 -0.8245 1.6351
H 2.5181 0.6446 -2.1380

Rotational constants (GHz): 2.314, 0.531, 0.490

## CC(C)(C)[C@@H]1CC[C@@H]2NCC[C@@H]3CCCC(C)(C)[C@@]32C1, C19H35N

55
CC(C)(C)[C@@H]1CC[C@@H]2NCC[C@@H]3CCCC(C)(C)[C@@]32C1
H -0.9291 3.5426 0.8440
C -1.8831 -0.2738 -0.1809
H 0.0123 -0.8692 -2.9286
H 1.3084 -0.4932 -1.1447
C -0.1893 1.7118 0.4051
H 0.3187 -1.5369 -0.1807
H -2.8944 0.0434 -2.8293
H 4.1433 -0.0746 1.9343
H 1.4952 0.4342 3.0073
H 0.1566 3.6951 -1.3134
C -0.8857 3.3604 -1.1800
H -3.1028 -1.7642 -1.1219
C -1.1850 2.2868 -2.2119
H 0.1870 -0.6103 2.5236
H -1.8838 -0.4743 2.0051
H -1.0969 -1.8251 1.1797
H 4.3793 -1.7627 2.3915
H -2.2573 2.1134 -2.2548
H 4.0841 -2.5466 0.1852
C -0.5106 0.4710 -0.4566
H -3.9922 0.0043 0.0766
H 3.7961 -0.9408 -0.4902
H 1.3648 -2.4419 2.7444
C -0.4140 0.9927 -1.9296
H -1.5338 4.2246 -1.3266
H -0.6888 0.3598 -3.9661
H -2.3043 -1.4827 -3.4491
H -2.8419 -1.6597 1.1410
C 2.5768 -1.4163 1.2469
H 3.1957 -0.7833 3.2466
N -1.1014 2.8207 0.1550
C -0.7420 -0.0779 -2.9664
C 1.6117 -0.2356 0.9571
H 2.6389 -2.2453 -0.7737
H -3.0304 1.3190 0.7698
C 3.6306 -0.9788 2.2676
H 0.8160 2.0090 0.0552
C -3.1148 0.6386 -0.0723
C 0.6884 -0.5156 -0.2485
C 3.3119 -1.8086 -0.0371
H -0.8867 2.6475 -3.2000
H 2.5764 -3.4504 1.9624
C -0.0516 1.4486 1.8951
H 1.1054 -3.0263 1.0974
H -3.2937 1.2451 -0.9525
H -1.0393 1.3559 2.3477
C -2.1360 -1.2915 -1.3137
H 2.2683 0.5975 0.6785
C 0.8151 0.2106 2.1866
H 0.6437 1.2574 -2.0531
C -1.9051 -1.0996 1.1158
H -1.3889 -2.0899 -1.2588
H 0.4079 2.3352 2.3411
C -2.1048 -0.7014 -2.7135
C 1.8551 -2.6489 1.7936

Rotational constants (GHz): 0.531, 0.265, 0.244

## CC(C)(C)[C@@H]1CC[C@@H]2NCC[C@H]3CCCC(C)(C)[C@@]32C1, C19H35N

55
CC(C)(C)[C@@H]1CC[C@@H]2NCC[C@H]3CCCC(C)(C)[C@@]32C1
H 0.6401 2.1239 0.9163
C 2.1096 0.4182 -0.8669
H -0.4265 3.4436 0.4682
H -1.2083 -2.5874 -3.1804
C -1.9938 -2.0789 -1.2137
H 0.9217 1.5008 -2.3594
H 1.7898 -1.5987 -0.2869
H -0.1288 -1.5020 0.9169
H 2.1206 -2.7559 1.8072
C 0.1945 -0.5001 0.6260
H -2.1472 -1.1944 1.6548
C -0.7886 0.0361 -0.4518
H 2.1908 1.3996 -0.4082
H 3.4034 0.5194 3.0253
H 1.7277 0.8771 2.6360
H -2.8877 1.6793 -1.5642
C -3.2227 0.6358 1.2196
H 4.5000 -0.1987 0.3622
H 0.2785 -1.3389 -1.6193
C -2.8112 -0.7921 0.8850
H -2.7089 -1.6751 -3.2241
H 1.2216 -1.5984 2.7938
C 1.1576 0.4717 -2.0863
H -1.3440 2.2431 -2.2156
H -1.6351 0.2572 -3.0074
C -1.7521 -1.7663 -2.7088
C -0.0964 -0.3271 -1.7939
H 3.0257 1.4584 1.5864
H -2.8139 -0.1793 -1.1051
N -0.9959 -0.5199 -2.9236
H -3.6875 -1.4430 0.8494
H -1.1835 -2.6850 -0.8011
C 4.0587 -1.0155 0.9314
H 3.1102 0.1648 -1.2144
H -1.3727 1.3829 1.9836
C -1.1797 1.5392 -0.1602
H -3.9967 0.9474 0.5125
C -2.0323 1.5844 1.1349
H 4.7051 -1.2063 1.7893
C -0.0119 2.4928 0.1274
H 2.9124 -1.9328 3.1537
H -2.3752 2.6147 1.2643
H -3.6650 0.7016 2.2153
C 2.6421 -0.6838 1.4073
H 0.5877 2.7019 -0.7546
H -2.2164 3.2111 -1.0390
C -1.9579 2.1870 -1.3151
H -2.9076 -2.6661 -1.1037
H 4.0598 -1.9090 0.3038
C 2.6948 0.6220 2.2019
H 0.1239 0.0999 1.5319
C 2.1916 -1.8077 2.3443
C 1.6817 -0.6169 0.1891
C -2.1317 -0.7570 -0.4737
H 1.6297 0.0225 -2.9603

Rotational constants (GHz): 0.490, 0.279, 0.257